**Conformers, computed (gas phase, atoms numbered as in the SMILES, hydrogens last, ±0.1 kcal/mol)**

NS(=O)(=O)[C@H]1CC[C@@H](C(F)(F)F)CN1

conformer: shape | energy above the lowest (kcal/mol)
- 1: H15-N1-S2-O3 41°; N1-S2-C5-C6 177°; C7-C8-C9-F10 -179°; S2 on C5 axial; C9 on C8 equatorial | 0.00
- 2: H15-N1-S2-O3 -151°; N1-S2-C5-C6 171°; C7-C8-C9-F10 61°; S2 on C5 axial; C9 on C8 equatorial | 0.35
- 3: H15-N1-S2-O3 140°; N1-S2-C5-C6 -179°; C7-C8-C9-F10 176° | 1.71
- 4: H15-N1-S2-O3 129°; N1-S2-C5-C6 66°; C7-C8-C9-F10 55° | 1.74
- 5: H15-N1-S2-O3 -127°; N1-S2-C5-C6 57°; C7-C8-C9-F10 61°; S2 on C5 axial; C9 on C8 equatorial | 2.72

CC(=O)O/C=C/C=N/[C@H]1CO1

- 1: C1-C2-O4-C5 -180°; C2-O4-C5-C6 179°; C5-C6-C7-N8 179°; C7-N8-C9-C10 -78° | 0.00
- 2: C1-C2-O4-C5 179°; C2-O4-C5-C6 177°; C5-C6-C7-N8 179°; C7-N8-C9-C10 151° | 1.44
- 3: C1-C2-O4-C5 179°; C2-O4-C5-C6 174°; C5-C6-C7-N8 -13°; C7-N8-C9-C10 -78° | 2.76
- 4: C1-C2-O4-C5 179°; C2-O4-C5-C6 -7°; C5-C6-C7-N8 179°; C7-N8-C9-C10 -79° | 3.47
- 5: C1-C2-O4-C5 178°; C2-O4-C5-C6 180°; C5-C6-C7-N8 0°; C7-N8-C9-C10 152° | 4.10

CC(=O)O/C=C/C=N\[C@H]1CO1

- 1: C1-C2-O4-C5 180°; C2-O4-C5-C6 179°; C5-C6-C7-N8 -179°; C7-N8-C9-C10 -98° | 0.00
- 2: C1-C2-O4-C5 -180°; C2-O4-C5-C6 179°; C5-C6-C7-N8 179°; C7-N8-C9-C10 132° | 1.45
- 3: C1-C2-O4-C5 177°; C2-O4-C5-C6 -15°; C5-C6-C7-N8 -179°; C7-N8-C9-C10 -106° | 3.76
- 4: C1-C2-O4-C5 179°; C2-O4-C5-C6 4°; C5-C6-C7-N8 -180°; C7-N8-C9-C10 132° | 4.22